Dissociation curves, calculated (isolated molecules, molecules kept rigid in the shapes that they have in contact, zero with the same shapes far apart, from a machine-learned potential, ±0.004 eV):

acetaldehyde, CC=O and acetone, CC(C)=O, C···C:

distance (Å): interaction energy (eV)
- 2.79: -0.122
- 2.99: -0.226
- 3.19: -0.250
- 3.39: -0.237
- 3.59: -0.210
- 3.89: -0.166
- 4.19: -0.128
- 4.69: -0.084
- 5.19: -0.057
- 6.19: -0.029
- 7.19: -0.017
- 9.19: -0.007

N[C@@H]1CN1 and chloroform, ClC(Cl)Cl, N···H:

- 1.71: -0.148
- 1.91: -0.298
- 2.11: -0.332
- 2.31: -0.313
- 2.51: -0.274
- 2.81: -0.209
- 3.11: -0.155
- 3.61: -0.092
- 4.11: -0.056
- 5.11: -0.023
- 6.11: -0.010
- 8.11: -0.003